**Calculated conformers (gas phase, atoms numbered as in the SMILES, hydrogens last, ±0.4 kJ/mol)**

COc1ccc([C@H]2C=C[C@@H](P(C)C)C=C2)cc1

| conformer | shape | ΔE (kJ/mol) |
| --- | --- | --- |
| 1 | C1-O2-C3-C4 0°; C5-C6-C7-C8 117°; C9-C10-P11-C12 -168° | 0.0 |
| 2 | C1-O2-C3-C4 -180°; C5-C6-C7-C8 117°; C9-C10-P11-C12 -68° | 0.2 |
| 3 | C1-O2-C3-C4 0°; C5-C6-C7-C8 105°; C9-C10-P11-C12 180° | 1.1 |
| 4 | C1-O2-C3-C4 -180°; C5-C6-C7-C8 141°; C9-C10-P11-C12 49° | 1.3 |

COc1ccc([C@H]2C=C[C@H](P(C)C)C=C2)cc1

| conformer | shape | ΔE (kJ/mol) |
| --- | --- | --- |
| 1 | C1-O2-C3-C4 -1°; C5-C6-C7-C8 121°; C9-C10-P11-C12 -173° | 0.0 |
| 2 | C1-O2-C3-C4 0°; C5-C6-C7-C8 120°; C9-C10-P11-C12 49° | 0.1 |
| 3 | C1-O2-C3-C4 -180°; C5-C6-C7-C8 116°; C9-C10-P11-C12 -73° | 0.5 |
| 4 | C1-O2-C3-C4 -180°; C5-C6-C7-C8 -62°; C9-C10-P11-C12 169° | 4.5 |
| 5 | C1-O2-C3-C4 1°; C5-C6-C7-C8 -62°; C9-C10-P11-C12 68° | 5.0 |

O=[N+]([O-])c1ccc(C#CCC2CC2)cc1

| conformer | shape | ΔE (kJ/mol) |
| --- | --- | --- |
| 1 | O1-N2-C4-C5 -179°; C9-C10-C11-C12 36° | 0.0 |
| 2 | O1-N2-C4-C5 -180°; C9-C10-C11-C12 153° | 1.2 |